Computed bond strengths of Oc1ccncc1C(F)(F)F (gas phase, 298.15 K, from a machine-learned potential, ±0.5 kcal/mol)

bond	radicals formed	bond dissociation enthalpy (kcal/mol)
O-H	[O]c1ccncc1C(F)(F)F + [H]	96.3
C-H	Oc1ccn[c]c1C(F)(F)F + [H]	107.4
C-H	Oc1c[c]ncc1C(F)(F)F + [H]	108.5
C-C	Oc1[c]cncc1 + F[C](F)F	109.4
C-O	[OH] + FC(F)(F)c1[c]ccnc1	113.0
C-H	Oc1[c]cncc1C(F)(F)F + [H]	114.9
C-F	Oc1ccncc1[C](F)F + [F]	119.1